**Conformers (calculated, gas phase, atoms numbered as in the SMILES, hydrogens last, ±0.004 eV)**

**N[C@@H]1CCCC[C@H]([C@@H](Cc2c[nH]nn2)OC(F)(F)F)SC1**

conformer: shape, relative energy (eV)
- 1: H22-N1-C2-C3 78°; C6-C7-C8-C9 173°; C7-C8-C9-C10 -55°; C8-C9-C10-C11 131°; C7-C8-O15-C16 134°, 0.000
- 2: H22-N1-C2-C3 78°; C6-C7-C8-C9 -62°; C7-C8-C9-C10 -172°; C8-C9-C10-C11 -91°; C7-C8-O15-C16 102°, 0.046
- 3: H22-N1-C2-C3 64°; C6-C7-C8-C9 -42°; C7-C8-C9-C10 -58°; C8-C9-C10-C11 -65°; C7-C8-O15-C16 110°, 0.082
- 4: H22-N1-C2-C3 -63°; C6-C7-C8-C9 -58°; C7-C8-C9-C10 -172°; C8-C9-C10-C11 -98°; C7-C8-O15-C16 102°, 0.090
- 5: H22-N1-C2-C3 88°; C6-C7-C8-C9 174°; C7-C8-C9-C10 -52°; C8-C9-C10-C11 125°; C7-C8-O15-C16 133°, 0.118

**CC(=O)[C@@H]1CCCC[C@@H]2CCCCC[C@H]2C1**

- 1: C1-C2-C4-C5 -151°, 0.000
- 2: C1-C2-C4-C5 -149°, 0.001
- 3: C1-C2-C4-C5 -85°, 0.028
- 4: C1-C2-C4-C5 -153°, 0.034
- 5: C1-C2-C4-C5 55°, 0.050

**CC(=O)[C@@H]1CCCC[C@H]2CCCCC[C@@H]2C1**

- 1: C1-C2-C4-C5 -140°, 0.000
- 2: C1-C2-C4-C5 57°, 0.027
- 3: C1-C2-C4-C5 -70°, 0.045
- 4: C1-C2-C4-C5 -79°, 0.069
- 5: C1-C2-C4-C5 62°, 0.075

**CC(=O)[C@@H]1CCCC[C@H]2CCCCC[C@H]2C1**

- 1: C1-C2-C4-C5 -152°, 0.000
- 2: C1-C2-C4-C5 -52°, 0.043
- 3: C1-C2-C4-C5 -152°, 0.054
- 4: C1-C2-C4-C5 -149°, 0.077
- 5: C1-C2-C4-C5 69°, 0.108

**C[Si](C)(C)c1n[nH]nc1OC(=O)c1nnc(SCC#N)o1**

- 1: C1-Si2-C5-N6 -162°; N8-C9-O10-C11 -114°; C9-O10-C11-O12 1°; O10-C11-C13-N14 5°; N15-C16-S17-C18 0°, 0.000
- 2: C1-Si2-C5-N6 48°; N8-C9-O10-C11 -97°; C9-O10-C11-O12 1°; O10-C11-C13-N14 3°; N15-C16-S17-C18 -1°, 0.001
- 3: C1-Si2-C5-N6 155°; N8-C9-O10-C11 -91°; C9-O10-C11-O12 4°; O10-C11-C13-N14 8°; N15-C16-S17-C18 0°, 0.001
- 4: C1-Si2-C5-N6 160°; N8-C9-O10-C11 118°; C9-O10-C11-O12 -1°; O10-C11-C13-N14 -3°; N15-C16-S17-C18 7°, 0.002
- 5: C1-Si2-C5-N6 -159°; N8-C9-O10-C11 -117°; C9-O10-C11-O12 2°; O10-C11-C13-N14 178°; N15-C16-S17-C18 -7°, 0.019

**CC(=O)CNS(=O)(=O)c1cccc(C(N)=O)c1**

- 1: C1-C2-C4-N5 51°; C2-C4-N5-S6 65°; C4-N5-S6-O7 166°; N5-S6-C9-C10 92°; C12-C13-C14-N15 -159°; hydrogen bond N15-H···O3 2.23 Å, 0.000
- 2: C1-C2-C4-N5 167°; C2-C4-N5-S6 -97°; C4-N5-S6-O7 -56°; N5-S6-C9-C10 81°; C12-C13-C14-N15 161°, 0.009
- 3: C1-C2-C4-N5 175°; C2-C4-N5-S6 150°; C4-N5-S6-O7 -157°; N5-S6-C9-C10 79°; C12-C13-C14-N15 161°, 0.074
- 4: C1-C2-C4-N5 157°; C2-C4-N5-S6 -76°; C4-N5-S6-O7 10°; N5-S6-C9-C10 102°; C12-C13-C14-N15 -158°, 0.087
- 5: C1-C2-C4-N5 151°; C2-C4-N5-S6 -79°; C4-N5-S6-O7 -114°; N5-S6-C9-C10 140°; C12-C13-C14-N15 175°, 0.097